Reaction energies (calculated, isolated molecules, 298.15 K, ±0.7 kcal/mol)

reaction: type, ΔH (kcal/mol), Gibbs energy of reaction (kcal/mol)
Clc1ccc2cc[nH]c2c1 + O[N+](=O)[O-] (nitric acid) → O=[N+]([O-])c1cc2cc[nH]c2cc1Cl + O (water): nitration of the aromatic ring with nitric acid, -24.4, -23.0
Clc1ccc2cc[nH]c2c1 + ClCl (chlorine) → Clc1ccc2cc[nH]c2c1Cl + Cl (hydrogen chloride): chlorination of the aromatic ring, -28.5, -27.9